**Geometry of N[C@@H]1CCC[C@@H]1C[C@]12CCCC[C@H]1CC2, C14H25N, calculated (gas phase, Å, at the energy minimum)**

Rotational constants (GHz): 1.238, 0.347, 0.311

40
C14H25N
C 2.80 0.23 1.06
H -4.57 1.10 -0.93
H -1.36 0.84 -1.14
C -0.49 -0.63 0.17
H 3.78 -1.09 -1.55
C -1.58 0.38 -0.17
H -4.67 0.67 0.77
H -2.92 2.74 -0.56
H 1.93 -1.01 -3.23
H 2.17 0.76 -1.52
H 3.28 0.28 2.04
H -3.09 -0.99 0.54
C 1.47 1.01 0.89
H 0.49 0.55 -1.98
N -1.98 1.04 2.17
H -0.65 -0.97 1.20
C 1.32 0.06 -1.46
C 2.66 -2.19 -0.06
H 3.52 0.50 0.30
C -1.79 1.55 0.81
H 1.51 2.00 0.43
C 1.73 -1.22 -2.17
C 0.95 -0.16 0.01
H 3.56 -2.53 0.45
H -2.25 1.79 2.78
H 0.91 -1.95 -2.15
C -2.98 -0.25 -0.25
H -0.98 2.28 0.74
C -3.98 0.91 -0.04
H -3.13 -0.76 -1.20
C 2.96 -1.82 -1.51
H -1.11 0.67 2.54
H 1.58 -1.44 1.64
C 2.02 -1.05 0.71
H 1.97 -3.04 -0.06
H -3.58 2.77 1.07
H 0.94 1.07 1.83
C -3.11 2.13 0.33
H 3.31 -2.70 -2.05
H -0.64 -1.51 -0.45